Calculated bond dissociation enthalpies (gas phase, 298.15 K, some bonds left out, ±0.5 kcal/mol):

COc1ccc(NC(C)C(=O)O)cc1:

bond: radicals formed; bond dissociation enthalpy (kcal/mol)
C-O: [CH3] + CC(Nc1ccc([O])cc1)C(=O)O; 57.1
C-O: C[O] + CC(Nc1cc[c]cc1)C(=O)O; 101.0
C-N: COc1cc[c]cc1 + CC([NH])C(=O)O; 100.2
C-N: COc1ccc([NH])cc1 + C[CH]C(=O)O; 62.8
C-C: COc1ccc(N[CH]C(=O)O)cc1 + [CH3]; 67.4
C-C: C[CH]Nc1ccc(OC)cc1 + O=[C]O; 83.1
C-O: COc1ccc(NC(C)[C]=O)cc1 + [OH]; 108.8
C-H: [CH2]Oc1ccc(NC(C)C(=O)O)cc1 + [H]; 97.2
C-H: COc1[c]cc(NC(C)C(=O)O)cc1 + [H]; 112.6
C-H: COc1c[c]c(NC(C)C(=O)O)cc1 + [H]; 111.9
N-H: COc1ccc([N]C(C)C(=O)O)cc1 + [H]; 83.8
C-H: COc1ccc(N[C](C)C(=O)O)cc1 + [H]; 78.3
C-H: [CH2]C(Nc1ccc(OC)cc1)C(=O)O + [H]; 102.2

CP(C)C(N)C(=O)O:

C-P: [CH3] + C[P]C(N)C(=O)O; 75.4
C-P: C[P]C + N[CH]C(=O)O; 53.6
C-N: CP(C)[CH]C(=O)O + [NH2]; 75.9
C-C: CP(C)[CH]N + O=[C]O; 83.0
C-O: CP(C)C(N)[C]=O + [OH]; 109.7
C-H: [CH2]P(C)C(N)C(=O)O + [H]; 98.9
C-H: CP(C)[C](N)C(=O)O + [H]; 78.6
N-H: CP(C)C([NH])C(=O)O + [H]; 98.6
O-H: CP(C)C(N)C([O])=O + [H]; 110.3